Electron affinities of radicals (computed, isolated molecules, 298.15 K, from a machine-learned potential, ±0.5 kcal/mol):

| radical | anion | electron affinity (kcal/mol) |
| --- | --- | --- |
| [CH2]C(=O)C1CC(C(C)C)OC1=O | [CH2-]C(=O)C1CC(C(C)C)OC1=O | 53.5 |
| CC(=O)[C]1CC(C(C)C)OC1=O | CC(=O)[C-]1CC(C(C)C)OC1=O | 64.0 |
| O=[N+]([O-])C1=NC(C2CC2)=C[N]1 | O=[N+]([O-])c1nc(C2CC2)c[n-]1 | 77.7 |
| CC(C)c1cccc(C(=O)[N]CC(C)(C)C)c1 | CC(C)c1cccc(C(=O)[N-]CC(C)(C)C)c1 | 68.2 |